# Reaction thermochemistry (computed, gas phase, 298.15 K, ±0.9 kcal/mol)

reaction	heat of reaction (kcal/mol)
COc1ccc(C(O)C(=O)C[N+](=O)[O-])cc1 + CO (methanol) = COc1ccc(C(O)C(O)(C[N+](=O)[O-])OC)cc1	-10.9
COc1ccc(C(O)C(=O)C[N+](=O)[O-])cc1 + CN (methylamine) = CN=C(C[N+](=O)[O-])C(O)c1ccc(OC)cc1 + O (water)	-1.9